Enthalpies of homolysis, calculated (gas phase, 298.15 K, ±0.4 kcal/mol)

NC(=O)CNCC=O

bond	radicals formed	enthalpy of homolysis (kcal/mol)
C-N	[NH]CC(N)=O + [CH2]C=O	75.2
C-H	NC(=O)CN[CH]C=O + hydrogen atom, [H]	75.3
C-C	[CH2]NCC(N)=O + formyl radical, [CH]=O	76.7
C-C	N[C]=O + [CH2]NCC=O	81.0
C-N	[CH2]C(N)=O + [NH]CC=O	81.2
C-H	NC(=O)[CH]NCC=O + hydrogen atom, [H]	86.2
C-H	NC(=O)CNC[C]=O + hydrogen atom, [H]	89.3
N-H	NC(=O)C[N]CC=O + hydrogen atom, [H]	95.7
C-N	amino radical, [NH2] + O=[C]CNCC=O	99.9
N-H	[NH]C(=O)CNCC=O + hydrogen atom, [H]	114.7

NC(=O)CNCCl

bond	radicals formed	enthalpy of homolysis (kcal/mol)
C-Cl	[CH2]NCC(N)=O + chlorine atom, [Cl]	81.2
C-C	N[C]=O + [CH2]NCCl	81.7
C-N	[CH2]C(N)=O + [NH]CCl	83.8
C-N	[NH]CC(N)=O + [CH2]Cl	84.4
C-H	NC(=O)[CH]NCCl + hydrogen atom, [H]	88.5
C-H	NC(=O)CN[CH]Cl + hydrogen atom, [H]	96.8
N-H	NC(=O)C[N]CCl + hydrogen atom, [H]	98.5
C-N	amino radical, [NH2] + O=[C]CNCCl	100.5
N-H	[NH]C(=O)CNCCl + hydrogen atom, [H]	113.5

NC(=O)CNCO

bond	radicals formed	enthalpy of homolysis (kcal/mol)
C-C	N[C]=O + [CH2]NCO	81.5
C-H	NC(=O)[CH]NCO + hydrogen atom, [H]	82.3
C-N	[CH2]C(N)=O + [NH]CO	82.4
C-N	[NH]CC(N)=O + [CH2]O	84.7
C-O	[CH2]NCC(N)=O + hydroxyl radical, [OH]	92.9
C-H	NC(=O)CN[CH]O + hydrogen atom, [H]	95.3
N-H	NC(=O)C[N]CO + hydrogen atom, [H]	96.6
C-N	amino radical, [NH2] + O=[C]CNCO	99.8
O-H	NC(=O)CNC[O] + hydrogen atom, [H]	106.2
N-H	[NH]C(=O)CNCO + hydrogen atom, [H]	112.5

NCCNCBr

bond	radicals formed	enthalpy of homolysis (kcal/mol)
C-Br	[CH2]NCCN + bromine atom, [Br]	69.2
C-C	[CH2]N + [CH2]NCBr	78.6
C-N	amino radical, [NH2] + [CH2]CNCBr	87.6
C-N	[NH]CCN + [CH2]Br	88.9
C-N	[CH2]CN + [NH]CBr	90.3
C-H	N[CH]CNCBr + hydrogen atom, [H]	92.2
C-H	NC[CH]NCBr + hydrogen atom, [H]	92.7
C-H	NCCN[CH]Br + hydrogen atom, [H]	97.9
N-H	NCC[N]CBr + hydrogen atom, [H]	100.2
N-H	[NH]CCNCBr + hydrogen atom, [H]	102.7

NCCNCC(F)(F)F

bond	radicals formed	enthalpy of homolysis (kcal/mol)
C-C	[CH2]N + [CH2]NCC(F)(F)F	77.0
C-N	[NH]CCN + [CH2]C(F)(F)F	84.8
C-N	[CH2]CN + [NH]CC(F)(F)F	86.0
C-N	amino radical, [NH2] + [CH2]CNCC(F)(F)F	87.0
C-H	NCCN[CH]C(F)(F)F + hydrogen atom, [H]	90.5
C-H	NC[CH]NCC(F)(F)F + hydrogen atom, [H]	91.3
C-H	N[CH]CNCC(F)(F)F + hydrogen atom, [H]	91.4
C-C	[CH2]NCCN + F[C](F)F	92.3
N-H	NCC[N]CC(F)(F)F + hydrogen atom, [H]	95.5
N-H	[NH]CCNCC(F)(F)F + hydrogen atom, [H]	100.0
C-F	NCCNC[C](F)F + fluorine atom, [F]	127.1

NCCNCCN

bond	radicals formed	enthalpy of homolysis (kcal/mol)
C-C	[CH2]N + [CH2]NCCN	75.0
C-N	[CH2]CN + [NH]CCN	83.5
C-N	amino radical, [NH2] + [CH2]CNCCN	86.6
C-H	NC[CH]NCCN + hydrogen atom, [H]	90.9
C-H	N[CH]CNCCN + hydrogen atom, [H]	92.4
N-H	NCC[N]CCN + hydrogen atom, [H]	93.6
N-H	[NH]CCNCCN + hydrogen atom, [H]	99.6

NCCNCCO

bond	radicals formed	enthalpy of homolysis (kcal/mol)
C-C	[CH2]N + [CH2]NCCO	75.6
C-C	[CH2]NCCN + [CH2]O	80.1
C-N	[CH2]CN + [NH]CCO	83.8
C-N	[NH]CCN + [CH2]CO	84.3
C-N	amino radical, [NH2] + [CH2]CNCCO	86.3
C-H	NC[CH]NCCO + hydrogen atom, [H]	90.7
C-H	NCCN[CH]CO + hydrogen atom, [H]	92.2
N-H	NCC[N]CCO + hydrogen atom, [H]	93.7
C-H	N[CH]CNCCO + hydrogen atom, [H]	94.1
C-H	NCCNC[CH]O + hydrogen atom, [H]	94.3
C-O	[CH2]CNCCN + hydroxyl radical, [OH]	96.0
N-H	[NH]CCNCCO + hydrogen atom, [H]	98.9
O-H	NCCNCC[O] + hydrogen atom, [H]	106.6

NCCNCCc1ccccc1

bond	radicals formed	enthalpy of homolysis (kcal/mol)
C-C	[CH2]NCCN + benzyl radical, [CH2]c1ccccc1	69.8
C-C	[CH2]N + [CH2]NCCc1ccccc1	74.9
C-N	[NH]CCN + [CH2]Cc1ccccc1	83.3
C-N	[CH2]CN + [NH]CCc1ccccc1	84.2
C-N	amino radical, [NH2] + [CH2]CNCCc1ccccc1	86.4
C-H	NCCNC[CH]c1ccccc1 + hydrogen atom, [H]	89.1
C-H	NC[CH]NCCc1ccccc1 + hydrogen atom, [H]	90.3
C-H	N[CH]CNCCc1ccccc1 + hydrogen atom, [H]	90.5
C-H	NCCN[CH]Cc1ccccc1 + hydrogen atom, [H]	91.7
N-H	NCC[N]CCc1ccccc1 + hydrogen atom, [H]	94.0
N-H	[NH]CCNCCc1ccccc1 + hydrogen atom, [H]	99.9
C-C	[CH2]CNCCN + phenyl radical, [c]1ccccc1	103.3
C-H	NCCNCCc1c[c]ccc1 + hydrogen atom, [H]	112.5
C-H	NCCNCCc1[c]cccc1 + hydrogen atom, [H]	112.6
C-H	NCCNCCc1cc[c]cc1 + hydrogen atom, [H]	112.9